## Electron affinities of radicals, calculated (gas phase, 298.15 K, from a machine-learned potential, ±3 kJ/mol)

radical,anion,electron affinity (kJ/mol)
NCC1C2=C(C=C[N]2)CCOC1COc1ccc(O)nc1,NCC1c2[n-]ccc2CCOC1COc1ccc(O)nc1,237.8
NCC1c2[nH]ccc2CCOC1COc1ccc([O])nc1,NCC1c2[nH]ccc2CCOC1COc1ccc([O-])nc1,262.3
[NH]CCC(F)OC1CCCCC1,[NH-]CCC(F)OC1CCCCC1,107.7